## Geometry, calculated (isolated molecules, Å, at the energy minimum)

### O/N=C\c1ccncn1, C5H5N3O

Rotational constants (GHz): 4.391, 1.202, 0.944

14
O/N=C\c1ccncn1
H -2.037 -1.139 1.637
C -1.329 -1.019 0.829
C 1.120 1.462 -0.171
H 1.827 1.558 -0.984
H -0.238 1.603 1.670
C 0.291 0.259 -0.149
N 1.139 2.455 0.652
O 0.287 2.434 1.711
C -0.393 -1.820 -1.062
N -1.278 -1.992 -0.073
C 0.421 -0.706 -1.148
H 1.130 -0.584 -1.953
H -0.344 -2.606 -1.804
N -0.596 0.094 0.847

### O=CC(=O)CO, C3H4O3

Rotational constants (GHz): 7.162, 2.582, 1.920

10
O=CC(=O)CO
C -0.755 -1.190 0.926
O 1.008 1.476 -1.123
O 1.277 0.005 1.089
H -0.197 -0.124 -1.617
O -1.765 -1.418 0.311
C -0.031 0.595 -0.810
H -0.489 -1.697 1.866
C 0.263 -0.168 0.449
H -0.976 1.128 -0.668
H 1.666 1.391 -0.423